Computed bonds broken and formed (isolated molecules, 298.15 K, bond dissociation enthalpies in kcal/mol, ±0.5 kcal/mol)

Fc1ccncc1Cl + Cl (hydrogen chloride) -> ClCl (chlorine) + Fc1ccncc1
Broken: Cl-C in Fc1ccncc1Cl 96.3, Cl-H in Cl (hydrogen chloride) 103.0
Formed: Cl-Cl in ClCl (chlorine) 57.8, C-H in Fc1ccncc1 115.7
ΔH = 199.3 - 173.5 = 25.8 kcal/mol

CSc1nnns1 + Cl (hydrogen chloride) -> Clc1nnns1 + CS (methanethiol)
Broken: C-S in CSc1nnns1 91.9, Cl-H in Cl (hydrogen chloride) 103.0
Formed: C-Cl in Clc1nnns1 94.2, S-H in CS (methanethiol) 86.1
ΔH = 194.9 - 180.3 = 14.6 kcal/mol